# Bonds broken and formed, computed (gas phase, 298.15 K, bond dissociation enthalpies in kJ/mol, ±2 kJ/mol)

CN(C)C1CC(Cl)OC1=O + N → CN(C)C1CC(N)OC1=O + Cl
Broken: C-Cl in CN(C)C1CC(Cl)OC1=O 349.0, N-H in N 448.6
Formed: C-N in CN(C)C1CC(N)OC1=O 385.4, Cl-H in Cl 431.1
ΔH = 797.6 - 816.5 = -18.9 kJ/mol

COC(=O)c1cccc(C2CC2)c1C#N + Cl → ClC1CC1 + COC(=O)c1ccccc1C#N
Broken: C-C in COC(=O)c1cccc(C2CC2)c1C#N 479.5, Cl-H in Cl 431.1
Formed: C-Cl in ClC1CC1 383.8, C-H in COC(=O)c1ccccc1C#N 479.8
ΔH = 910.6 - 863.6 = 47.0 kJ/mol

CN(CO)C(=O)CC=O + OO → CN(CO)C(=O)CO + O=CO
Broken: C-C in CN(CO)C(=O)CC=O 330.1, O-O in OO 209.5
Formed: C-O in CN(CO)C(=O)CO 388.0, C-O in O=CO 456.8
ΔH = 539.6 - 844.8 = -305.2 kJ/mol

CC(=O)Nc1cccc2cc(F)[nH]c12 + CCl → C + O=C(CCl)Nc1cccc2cc(F)[nH]c12
Broken: H-C in CC(=O)Nc1cccc2cc(F)[nH]c12 409.9, C-Cl in CCl 349.7
Formed: H-C in C 438.0, C-Cl in O=C(CCl)Nc1cccc2cc(F)[nH]c12 332.0
ΔH = 759.6 - 770.0 = -10.4 kJ/mol